Calculated positions (Å), relaxed molecules. Atoms in the order of the SMILES, hydrogens last

atom x y z
O1 0.023 2.431 -0.347
C2 -0.218 1.346 -0.039
C3 -0.467 0.088 0.297
C4 0.433 -0.967 -0.157
O5 0.275 -2.135 0.113
H6 -1.328 -0.131 0.906
H7 1.283 -0.633 -0.775

Bonds of each atom but hydrogen, with their lengths:
O1: C2 1.153
C2: O1 1.153, C3 1.326
C3: C2 1.326, C4 1.459, H6 1.077
C4: C3 1.459, O5 1.209, H7 1.103
O5: C4 1.209

Double bonds: O1=C2, C2=C3, C4=O5

SMILES: O=C=CC=O

---

atom x y z
C1 2.024 -1.268 -2.359
C2 1.598 -0.277 -1.299
C3 2.736 0.105 -0.364
C4 2.339 1.117 0.645
C5 2.172 1.085 1.990
C6 1.730 2.393 2.377
C7 1.661 3.116 1.234
O8 2.028 2.357 0.166
O9 0.585 -0.862 -0.456
C10 -0.681 -0.789 -0.905
O11 -0.993 -0.304 -1.962
C12 -1.631 -1.410 0.087
C13 -3.066 -1.077 -0.202
C14 -3.625 0.209 0.327
C15 -4.056 -1.104 0.925
H16 2.423 -2.169 -1.894
H17 2.797 -0.830 -2.989
H18 1.178 -1.534 -2.987
H19 1.175 0.614 -1.759
H20 3.561 0.487 -0.968
H21 3.088 -0.787 0.154
H22 2.339 0.233 2.625
H23 1.498 2.745 3.367
H24 1.387 4.131 1.017
H25 -1.461 -2.490 0.066
H26 -1.347 -1.075 1.085
H27 -3.421 -1.387 -1.173
H28 -4.333 0.745 -0.288
H29 -2.966 0.833 0.911
H30 -3.686 -1.351 1.909
H31 -5.055 -1.453 0.716

Bonds of each atom but hydrogen, with their lengths:
C1: C2 1.512, H16 1.090, H17 1.089, H18 1.087
C2: C1 1.512, C3 1.522, O9 1.442, H19 1.088
C3: C2 1.522, C4 1.483, H20 1.091, H21 1.090
C4: C3 1.483, C5 1.356, O8 1.365
C5: C4 1.356, C6 1.434, H22 1.076
C6: C5 1.434, C7 1.354, H23 1.076
C7: C6 1.354, O8 1.361, H24 1.073
O8: C4 1.365, C7 1.361
O9: C2 1.442, C10 1.345
C10: O9 1.345, O11 1.204, C12 1.507
O11: C10 1.204
C12: C10 1.507, C13 1.501, H25 1.093, H26 1.090
C13: C12 1.501, C14 1.499, C15 1.500, H27 1.079
C14: C13 1.499, C15 1.506, H28 1.080, H29 1.079
C15: C13 1.500, C14 1.506, H30 1.080, H31 1.079

Double bond: C10=O11
Aromatic bonds: C4:C5, C4:O8, C5:C6, C6:C7, C7:O8

SMILES: C[C@H](Cc1ccco1)OC(=O)CC1CC1

---

atom x y z
C1 -2.914 -1.398 0.291
C2 -1.946 -1.745 -0.642
C3 -0.858 -0.907 -0.869
C4 -0.726 0.282 -0.161
C5 0.468 1.192 -0.352
C6 1.447 1.114 0.824
C7 2.334 -0.051 0.400
C8 2.456 0.199 -1.095
O9 1.231 0.822 -1.497
C10 -1.706 0.629 0.769
C11 -2.794 -0.203 0.996
H12 -3.759 -2.050 0.468
H13 -2.038 -2.668 -1.198
H14 -0.112 -1.163 -1.610
H15 0.114 2.212 -0.509
H16 0.941 0.959 1.774
H17 2.031 2.034 0.878
H18 3.299 -0.065 0.901
H19 1.828 -0.997 0.589
H20 3.283 0.877 -1.317
H21 2.587 -0.713 -1.677
H22 -1.619 1.561 1.316
H23 -3.547 0.078 1.720

Bonds of each atom but hydrogen, with their lengths:
C1: C2 1.388, C11 1.393, H12 1.082
C2: C1 1.388, C3 1.392, H13 1.081
C3: C2 1.392, C4 1.390, H14 1.082
C4: C3 1.390, C5 1.513, C10 1.395
C5: C4 1.513, C6 1.532, O9 1.425, H15 1.091
C6: C5 1.532, C7 1.524, H16 1.087, H17 1.091
C7: C6 1.524, C8 1.521, H18 1.087, H19 1.089
C8: C7 1.521, O9 1.432, H20 1.092, H21 1.090
O9: C5 1.425, C8 1.432
C10: C4 1.395, C11 1.388, H22 1.084
C11: C1 1.393, C10 1.388, H23 1.082

Aromatic bonds: C1:C2, C1:C11, C2:C3, C3:C4, C4:C10, C10:C11

SMILES: c1ccc([C@H]2CCCO2)cc1

---

atom x y z
C1 1.032 -1.990 1.529
C2 1.076 -1.148 0.500
C3 0.800 0.324 0.627
C4 -0.386 0.756 -0.184
N5 -1.394 1.229 0.439
O6 -2.438 1.568 -0.433
C7 -0.361 0.618 -1.684
F8 0.926 0.675 -2.117
F9 -0.849 -0.597 -2.046
H10 0.785 -1.648 2.525
H11 1.242 -3.042 1.401
H12 1.322 -1.516 -0.489
H13 1.673 0.888 0.290
H14 0.604 0.583 1.666
H15 -3.100 1.916 0.168
H16 -0.933 1.386 -2.193

Bonds of each atom but hydrogen, with their lengths:
C1: C2 1.330, H10 1.082, H11 1.080
C2: C1 1.330, C3 1.503, H12 1.084
C3: C2 1.503, C4 1.500, H13 1.093, H14 1.089
C4: C3 1.500, N5 1.276, C7 1.507
N5: C4 1.276, O6 1.402
O6: N5 1.402, H15 0.959
C7: C4 1.507, F8 1.359, F9 1.358, H16 1.084
F8: C7 1.359
F9: C7 1.358

Double bonds: C1=C2, C4=N5

SMILES: C=CC/C(=N/O)C(F)F